# Geometry, computed (isolated molecules, Å, at the energy minimum)

26
C9H14N2O
C -0.133 1.763 2.257
H -1.560 -3.312 -3.844
C -0.786 -1.154 -1.283
C 1.756 0.181 1.869
C -1.836 -2.696 -2.995
H -2.273 0.398 1.026
N -1.910 -0.865 -0.658
C 0.708 1.068 1.190
H 1.220 -0.611 -1.057
H 2.051 2.747 0.955
C -1.546 -0.008 0.345
H -0.884 2.410 1.805
N 0.276 -0.518 -0.721
H -2.309 -3.298 -2.221
H 2.400 0.786 2.507
H -2.560 -1.938 -3.287
O 0.509 -2.198 -2.904
C 1.411 2.123 0.330
C -0.608 -2.037 -2.443
H 2.389 -0.322 1.137
H 2.038 1.662 -0.433
H 0.684 2.763 -0.169
C -0.186 0.226 0.328
H 0.509 2.376 2.889
H -0.640 1.036 2.892
H 1.278 -0.582 2.483
SMILES: CC(=O)c1ncc(C(C)(C)C)[nH]1

30
C13H11N3O2S
C 2.403 -1.858 -0.359
H -0.890 -0.890 -2.541
H -4.599 0.970 2.853
H -3.198 -1.467 -1.160
C 0.834 -0.334 -1.420
C -1.533 -0.092 -0.713
S 4.534 1.293 -1.213
H -1.542 1.354 -2.762
H 2.635 -2.801 0.114
O -1.627 1.883 2.876
C 5.401 0.005 -0.433
N -3.248 -0.436 0.717
N -1.348 0.665 0.408
C -2.496 1.098 2.546
C -2.396 0.429 1.236
H 0.337 -2.289 -0.673
O -0.625 1.163 -2.555
C -3.680 0.757 3.397
C -0.588 -0.081 -1.868
C 1.131 -1.565 -0.803
C -2.716 -0.765 -0.500
H -3.682 -0.311 3.610
C 1.819 0.622 -1.595
H 6.453 0.119 -0.222
N 4.729 -1.058 -0.133
C 3.107 0.323 -1.141
H -3.636 1.329 4.318
C 3.411 -0.902 -0.528
H -0.578 1.279 0.618
H 1.588 1.560 -2.076
SMILES: CC(=O)c1ncc([C@@H](O)c2ccc3ncsc3c2)[nH]1

16
C6H7NO2
O -2.705 0.429 -0.386
C 1.607 -0.230 0.378
H -1.978 -0.084 2.585
H 1.888 0.061 -2.895
H 1.558 -1.646 -2.608
H -3.306 0.965 2.010
N 0.491 0.106 1.123
C 1.968 -0.741 -2.164
C -2.244 0.755 1.944
H -1.662 1.610 2.286
C -0.473 0.130 0.257
C -1.899 0.439 0.517
H 3.019 -0.906 -1.939
H 2.582 -0.331 0.819
O -0.093 -0.163 -1.007
C 1.247 -0.393 -0.920
SMILES: CC(=O)c1ncc(C)o1

32
C13H12N2O4S
H 1.290 2.895 -1.843
H -1.393 -2.802 -1.222
C -0.534 -3.048 -3.182
C 1.031 -1.354 -3.862
C 0.328 -2.523 -4.137
H -0.340 2.442 5.604
C 0.004 -1.245 -1.668
O -1.469 3.243 2.813
S 1.863 0.709 -2.297
H -1.595 3.682 5.309
C -1.209 2.416 3.656
H 0.026 1.758 -1.278
N -0.199 -0.546 -0.468
H 1.717 -0.926 -4.578
H 0.170 2.162 -3.030
C -0.028 -1.169 0.630
H 0.315 -2.204 0.681
H -1.089 -3.952 -3.391
O 2.529 0.496 -1.045
H 0.453 -3.016 -5.089
H -2.023 1.968 5.572
O -0.675 0.770 1.938
C -0.699 -2.414 -1.955
C -0.767 1.053 3.251
C 0.698 2.016 -2.092
N -0.448 0.071 4.043
C -1.299 2.653 5.134
C -0.252 -0.520 1.901
C -0.111 -0.953 3.186
C 0.866 -0.717 -2.639
H 0.210 -1.917 3.538
O 2.630 0.976 -3.479
SMILES: CC(=O)c1ncc(/C=N/c2ccccc2S(C)(=O)=O)o1

18
C6H7N3O2
C -0.193 1.718 -0.271
H -1.035 -3.139 -0.913
O 0.968 1.432 3.270
H 1.357 2.828 1.817
C -0.591 -1.403 -2.078
O -0.960 -1.004 -3.155
H -0.315 2.781 -0.446
N 0.117 -0.909 0.177
N 0.391 -0.062 1.176
C -0.405 -2.857 -1.755
H -0.656 -3.441 -2.633
C 0.567 2.138 2.130
H 0.623 -3.046 -1.449
C -0.293 -0.406 -0.976
H -0.317 2.742 2.358
C 0.243 1.233 0.975
N -0.467 0.900 -1.260
H 0.966 0.495 3.035
SMILES: CC(=O)c1ncc(CO)nn1

18
C5H7N5O
N 0.245 -1.881 -3.189
H -1.720 2.854 2.861
H 0.019 -0.909 -3.379
C -1.568 2.248 1.974
O 0.365 1.493 3.152
H -2.422 1.593 1.806
N -0.437 -0.326 -1.046
H 2.408 -1.589 0.243
N -0.727 0.483 -0.016
H -1.482 2.878 1.090
C 1.504 -0.992 0.181
C -0.318 1.435 2.157
H 1.890 -2.243 -2.061
C 0.655 -1.071 -0.955
N 0.937 -1.940 -1.967
C 0.075 0.515 1.029
N 1.218 -0.201 1.175
H -0.644 -2.347 -3.056
SMILES: CC(=O)c1ncc(NN)nn1